**Isomers of C7H11BrO (computed, isolated molecules, 298.15 K, ±0.19 kcal/mol)**

isomer: relative enthalpy (kcal/mol)
C=C[C@@H](Br)CC[C@@H]1CO1: 0.4
C=C[C@@H](Br)CC[C@H]1CO1: 0.0